# Computed enthalpies of isomers (isolated molecules, 298.15 K)

## C8H15BO4S (±0.03 eV)

| isomer | ΔH relative to the lowest isomer listed (eV) |
| --- | --- |
| OC[C@@H]1C[C@H]2O[C@@H](B(O)O)C[C@H]2CS1 | 0.479 |
| COC(=O)[C@@H]1CCSC[C@@H](B(O)O)C1 | 0.000 |

## C11H21NO (±0.01 eV)

| isomer | ΔH relative to the lowest isomer listed (eV) |
| --- | --- |
| CC(=O)CCN(C)/C=C/C(C)(C)C | 0.000 |
| CC(=O)CCN(C)/C=C\C(C)(C)C | 0.237 |

## C7H11Cl (±0.008 eV)

| isomer | ΔH relative to the lowest isomer listed (eV) |
| --- | --- |
| CC/C=C/[C@@H]1C[C@H]1Cl | 0.000 |
| CC/C=C\[C@@H]1C[C@H]1Cl | 0.055 |
| CC/C=C\[C@@H]1C[C@@H]1Cl | 0.059 |
| CC/C=C/[C@@H]1C[C@@H]1Cl | 0.042 |

## C9H10O2 (±0.009 eV)

| isomer | ΔH relative to the lowest isomer listed (eV) |
| --- | --- |
| C#CCCC(=O)/C=C\C(C)=O | 0.146 |
| C#CCCC(=O)/C=C/C(C)=O | 0.000 |

## C6H13NO3S (±0.009 eV)

| isomer | ΔH relative to the lowest isomer listed (eV) |
| --- | --- |
| COC(=O)C[C@@H](CN)[S@@](C)=O | 0.032 |
| COC(=O)C[C@@H](CN)[S@](C)=O | 0.000 |

## C8H13NO2 (±0.009 eV)

| isomer | ΔH relative to the lowest isomer listed (eV) |
| --- | --- |
| C=C(C)C[C@@H](O)[C@@H](O)CC#N | 0.000 |
| C=C(C)C[C@@H](O)[C@H](O)CC#N | 0.017 |